Calculated bond dissociation enthalpies (isolated molecules, 298.15 K, ±0.5 kcal/mol):

CN(C)c1ccc(CO)o1:

{"bond": "C-N", "radicals_formed": "[CH3] + C[N]c1ccc(CO)o1", "bond_dissociation_enthalpy_kcal_per_mol": 61.1}
{"bond": "C-N", "radicals_formed": "C[N]C + OCc1cc[c]o1", "bond_dissociation_enthalpy_kcal_per_mol": 104.6}
{"bond": "C-C", "radicals_formed": "CN(C)c1cc[c]o1 + [CH2]O", "bond_dissociation_enthalpy_kcal_per_mol": 108.5}
{"bond": "C-O", "radicals_formed": "[CH2]c1ccc(N(C)C)o1 + [OH]", "bond_dissociation_enthalpy_kcal_per_mol": 75.9}
{"bond": "C-H", "radicals_formed": "[CH2]N(C)c1ccc(CO)o1 + [H]", "bond_dissociation_enthalpy_kcal_per_mol": 92.1}
{"bond": "C-H", "radicals_formed": "CN(C)c1[c]cc(CO)o1 + [H]", "bond_dissociation_enthalpy_kcal_per_mol": 120.4}
{"bond": "C-H", "radicals_formed": "CN(C)c1c[c]c(CO)o1 + [H]", "bond_dissociation_enthalpy_kcal_per_mol": 119.2}
{"bond": "C-H", "radicals_formed": "CN(C)c1ccc([CH]O)o1 + [H]", "bond_dissociation_enthalpy_kcal_per_mol": 80.9}
{"bond": "O-H", "radicals_formed": "CN(C)c1ccc(C[O])o1 + [H]", "bond_dissociation_enthalpy_kcal_per_mol": 107.0}

C=CC(=C)C(C)=O:

{"bond": "C-C", "radicals_formed": "[CH]=C + C=[C]C(C)=O", "bond_dissociation_enthalpy_kcal_per_mol": 110.9}
{"bond": "C-C", "radicals_formed": "C=[C]C=C + C[C]=O", "bond_dissociation_enthalpy_kcal_per_mol": 83.5}
{"bond": "C-C", "radicals_formed": "C=CC(=C)[C]=O + [CH3]", "bond_dissociation_enthalpy_kcal_per_mol": 83.1}
{"bond": "C-H", "radicals_formed": "[CH]=CC(=C)C(C)=O + [H]", "bond_dissociation_enthalpy_kcal_per_mol": 110.9}
{"bond": "C-H", "radicals_formed": "C=[C]C(=C)C(C)=O + [H]", "bond_dissociation_enthalpy_kcal_per_mol": 98.9}
{"bond": "C-H", "radicals_formed": "[CH]=C(C=C)C(C)=O + [H]", "bond_dissociation_enthalpy_kcal_per_mol": 111.3}
{"bond": "C-H", "radicals_formed": "[CH2]C(=O)C(=C)C=C + [H]", "bond_dissociation_enthalpy_kcal_per_mol": 96.7}

COCS(=O)(=O)NCC(C)=O:

{"bond": "C-O", "radicals_formed": "[CH3] + CC(=O)CNS(=O)(=O)C[O]", "bond_dissociation_enthalpy_kcal_per_mol": 85.7}
{"bond": "C-O", "radicals_formed": "C[O] + [CH2]S(=O)(=O)NCC(C)=O", "bond_dissociation_enthalpy_kcal_per_mol": 87.0}
{"bond": "C-S", "radicals_formed": "[CH2]OC + CC(=O)CN[S](=O)=O", "bond_dissociation_enthalpy_kcal_per_mol": 70.5}
{"bond": "N-S", "radicals_formed": "COC[S](=O)=O + CC(=O)C[NH]", "bond_dissociation_enthalpy_kcal_per_mol": 74.9}
{"bond": "C-N", "radicals_formed": "COCS([NH])(=O)=O + [CH2]C(C)=O", "bond_dissociation_enthalpy_kcal_per_mol": 86.3}
{"bond": "C-C", "radicals_formed": "[CH2]NS(=O)(=O)COC + C[C]=O", "bond_dissociation_enthalpy_kcal_per_mol": 80.4}
{"bond": "C-C", "radicals_formed": "COCS(=O)(=O)NC[C]=O + [CH3]", "bond_dissociation_enthalpy_kcal_per_mol": 87.6}
{"bond": "C-H", "radicals_formed": "[CH2]OCS(=O)(=O)NCC(C)=O + [H]", "bond_dissociation_enthalpy_kcal_per_mol": 98.0}
{"bond": "C-H", "radicals_formed": "CO[CH]S(=O)(=O)NCC(C)=O + [H]", "bond_dissociation_enthalpy_kcal_per_mol": 97.4}
{"bond": "N-H", "radicals_formed": "COCS(=O)(=O)[N]CC(C)=O + [H]", "bond_dissociation_enthalpy_kcal_per_mol": 108.2}
{"bond": "C-H", "radicals_formed": "COCS(=O)(=O)N[CH]C(C)=O + [H]", "bond_dissociation_enthalpy_kcal_per_mol": 84.0}
{"bond": "C-H", "radicals_formed": "[CH2]C(=O)CNS(=O)(=O)COC + [H]", "bond_dissociation_enthalpy_kcal_per_mol": 97.7}